Vibrations, computed (gas phase, harmonic):

N#Cc1cnncc1O[C@H](NC(=O)O)C(N)=O, C8H7N5O4:

Vibrational wavenumbers, cm⁻¹: 34, 38, 56, 59, 86, 104, 126, 144, 169, 185, 252, 305, 353, 365, 377, 392, 427, 476, 518, 527, 559, 576, 584, 594, 620, 624, 668, 673, 739, 781, 789, 796, 893, 920, 948, 961, 976, 1020, 1044, 1122, 1170, 1184, 1197, 1219, 1269, 1288, 1307, 1347, 1362, 1414, 1448, 1478, 1560, 1590, 1613, 1648, 1782, 1803, 2280, 3101, 3203, 3205, 3574, 3598, 3716, 3810
Zero-point energy: 437 kJ/mol
Entropy at 298.15 K (vibrations below 60 cm^-1 counted as 60): 528.1 J/(mol K)
Rotational constants (GHz): 0.619, 0.429, 0.305

N#Cc1cnncn1, C4H2N4:

Vibrational wavenumbers, cm⁻¹: 131, 160, 314, 368, 481, 548, 576, 678, 801, 832, 930, 988, 1003, 1060, 1116, 1246, 1286, 1329, 1473, 1549, 1586, 2292, 3214, 3220
Zero-point energy: 163 kJ/mol
Entropy at 298.15 K (vibrations below 60 cm^-1 counted as 60): 328.2 J/(mol K)
Rotational constants (GHz): 6.365, 1.617, 1.289

N#Cc1cnnn1C(=O)NC(=O)Nc1ccccc1, C11H8N6O2:

Vibrational wavenumbers, cm⁻¹: 25, 29, 47, 58, 86, 120, 126, 165, 177, 197, 212, 265, 322, 346, 413, 423, 456, 463, 514, 536, 567, 624, 626, 660, 673, 685, 699, 706, 719, 758, 768, 774, 850, 852, 874, 924, 925, 984, 988, 1000, 1007, 1019, 1053, 1110, 1114, 1132, 1175, 1201, 1203, 1245, 1267, 1275, 1297, 1336, 1342, 1362, 1445, 1485, 1529, 1538, 1569, 1610, 1654, 1658, 1795, 1815, 2297, 3173, 3190, 3199, 3212, 3255, 3291, 3525, 3575
Zero-point energy: 506 kJ/mol
Entropy at 298.15 K (vibrations below 60 cm^-1 counted as 60): 533.8 J/(mol K)
Rotational constants (GHz): 0.985, 0.170, 0.145